## Calculated enthalpies of isomers of C9H10N2O2 (gas phase, 298.15 K, machine-learned potential, ±1 kJ/mol)

| isomer | ΔH relative to the lowest isomer listed (kJ/mol) |
| --- | --- |
| O/N=C(/C[C@@H]1CO1)c1ccncc1 | 13 |
| O/N=C(\C[C@@H]1CO1)c1ccncc1 | 0 |